Calculated conformers of CC(=O)/C=C\N=[N+]=[N-] (isolated molecules, atoms numbered as in the SMILES, hydrogens last, from a machine-learned potential, ±0.4 kJ/mol)

{"conformer": "1", "shape": "C1-C2-C4-C5 -1°; C4-C5-N6-N7 180°", "relative_energy_kj_per_mol": 0.0}
{"conformer": "2", "shape": "C1-C2-C4-C5 170°; C4-C5-N6-N7 -22°", "relative_energy_kj_per_mol": 3.3}
{"conformer": "3", "shape": "C1-C2-C4-C5 -177°; C4-C5-N6-N7 180°", "relative_energy_kj_per_mol": 8.8}